# Conformers, computed (gas phase, atoms numbered as in the SMILES, hydrogens last, ±0.1 kcal/mol)

## C[C@]1(O)C[C@@H]2[C@H]3NCS[C@H]3[C@@]2(F)CC[C@@]1(C=O)[C@H](N)C(=O)O

conformer	shape	energy above the lowest (kcal/mol)
1	C1-C2-O3-H26 68°; C14-C15-C16-O17 129°; C14-C15-C18-N19 75°; C15-C18-N19-H41 148°; C15-C18-C20-O21 106°; hydrogen bond O3-H···N19 1.86 Å; hydrogen bond N19-H···O21 2.16 Å; hydrogen bond O22-H···O17 1.80 Å	0.00
2	C1-C2-O3-H26 -151°; C14-C15-C16-O17 129°; C14-C15-C18-N19 -56°; C15-C18-N19-H41 166°; C15-C18-C20-O21 -101°; hydrogen bond N19-H···O17 2.26 Å; hydrogen bond O22-H···O17 1.78 Å	2.78
3	C1-C2-O3-H26 -43°; C14-C15-C16-O17 57°; C14-C15-C18-N19 -163°; C15-C18-N19-H41 104°; C15-C18-C20-O21 -74°	4.61
4	C1-C2-O3-H26 54°; C14-C15-C16-O17 -124°; C14-C15-C18-N19 -56°; C15-C18-N19-H41 90°; C15-C18-C20-O21 -113°; hydrogen bond O3-H···O17 1.96 Å	5.18
5	C1-C2-O3-H26 63°; C14-C15-C16-O17 -169°; C14-C15-C18-N19 71°; C15-C18-N19-H41 152°; C15-C18-C20-O21 -59°; hydrogen bond O3-H···N19 1.99 Å	6.05

## C[C@]1(O)CC[C@](CO)(C(F)F)CC[C@H]1C(=O)O

conformer	shape	energy above the lowest (kcal/mol)
1	C1-C2-O3-H21 69°; C5-C6-C7-O8 175°; C6-C7-O8-H28 56°; C5-C6-C9-F10 -63°; C13-C14-C15-O16 93°; hydrogen bond O3-H···O16 1.96 Å	0.00
2	C1-C2-O3-H21 65°; C5-C6-C7-O8 -49°; C6-C7-O8-H28 -175°; C5-C6-C9-F10 -60°; C13-C14-C15-O16 105°; hydrogen bond O3-H···O16 1.95 Å	1.20
3	C1-C2-O3-H21 69°; C5-C6-C7-O8 -54°; C6-C7-O8-H28 73°; C5-C6-C9-F10 -59°; C13-C14-C15-O16 -109°	2.13
4	C1-C2-O3-H21 -45°; C5-C6-C7-O8 -55°; C6-C7-O8-H28 78°; C5-C6-C9-F10 -58°; C13-C14-C15-O16 -93°; hydrogen bond O17-H···O3 1.77 Å	3.67
5	C1-C2-O3-H21 67°; C5-C6-C7-O8 -59°; C6-C7-O8-H28 -177°; C5-C6-C9-F10 -60°; C13-C14-C15-O16 81°; hydrogen bond O3-H···O16 2.10 Å	4.06

## C[C@]1(O)CC[C@@](CO)(C(F)F)CC[C@@H]1C(=O)O

conformer	shape	energy above the lowest (kcal/mol)
1	C1-C2-O3-H21 -51°; C5-C6-C7-O8 38°; C6-C7-O8-H28 61°; C5-C6-C9-F10 53°; C13-C14-C15-O16 -1°; hydrogen bond O17-H···O3 1.83 Å	0.00
2	C1-C2-O3-H21 70°; C5-C6-C7-O8 54°; C6-C7-O8-H28 176°; C5-C6-C9-F10 178°; C13-C14-C15-O16 -14°	0.67
3	C1-C2-O3-H21 -58°; C5-C6-C7-O8 -180°; C6-C7-O8-H28 179°; C5-C6-C9-F10 65°; C13-C14-C15-O16 -99°	0.89
4	C1-C2-O3-H21 73°; C5-C6-C7-O8 -63°; C6-C7-O8-H28 -175°; C5-C6-C9-F10 -180°; C13-C14-C15-O16 -13°	2.16
5	C1-C2-O3-H21 -51°; C5-C6-C7-O8 48°; C6-C7-O8-H28 171°; C5-C6-C9-F10 178°; C13-C14-C15-O16 -36°	2.61

## C[C@]1(O)CC[C@H](Cc2ccc3sccc3c2C(F)(F)F)CCS1

conformer	shape	energy above the lowest (kcal/mol)
1	C1-C2-O3-H27 67°; C5-C6-C7-C8 68°; C6-C7-C8-C9 -104°; C15-C16-C17-F18 -174°	0.00
2	C1-C2-O3-H27 66°; C5-C6-C7-C8 68°; C6-C7-C8-C9 -92°; C15-C16-C17-F18 149°	0.89
3	C1-C2-O3-H27 65°; C5-C6-C7-C8 167°; C6-C7-C8-C9 88°; C15-C16-C17-F18 -13°	0.89
4	C1-C2-O3-H27 68°; C5-C6-C7-C8 65°; C6-C7-C8-C9 -101°; C15-C16-C17-F18 -177°	1.15
5	C1-C2-O3-H27 57°; C5-C6-C7-C8 69°; C6-C7-C8-C9 -104°; C15-C16-C17-F18 -175°	1.22